Computed conformers (isolated molecules, atoms numbered as in the SMILES, hydrogens last, ±0.004 eV):

NC(=O)CC(=O)C[C@@H](O)c1ccncc1:

conformer: shape | ΔE (eV)
1: H16-N1-C2-O3 12°; N1-C2-C4-C5 77°; C2-C4-C5-O6 -106°; C4-C5-C7-C8 -137°; C5-C7-C8-O9 -65°; hydrogen bond O9-H···O6 1.98 Å | 0.000
2: H16-N1-C2-O3 -7°; N1-C2-C4-C5 -101°; C2-C4-C5-O6 97°; C4-C5-C7-C8 166°; C5-C7-C8-O9 62°; hydrogen bond O9-H···O6 2.07 Å | 0.053
3: H16-N1-C2-O3 -5°; N1-C2-C4-C5 -107°; C2-C4-C5-O6 99°; C4-C5-C7-C8 166°; C5-C7-C8-O9 62°; hydrogen bond O9-H···O6 2.07 Å | 0.054
4: H16-N1-C2-O3 -162°; N1-C2-C4-C5 -75°; C2-C4-C5-O6 76°; C4-C5-C7-C8 47°; C5-C7-C8-O9 55°; hydrogen bond O9-H···O3 2.00 Å | 0.062
5: H16-N1-C2-O3 -12°; N1-C2-C4-C5 -77°; C2-C4-C5-O6 106°; C4-C5-C7-C8 137°; C5-C7-C8-O9 179° | 0.079

N[C@@H](O)CC(=O)CC1CC1:

1: H11-N1-C2-O3 61°; N1-C2-O3-H14 -178°; N1-C2-C4-C5 178°; C2-C4-C5-O6 9°; C4-C5-C7-C8 176°; hydrogen bond O3-H···O6 2.05 Å | 0.000
2: H11-N1-C2-O3 -56°; N1-C2-O3-H14 -178°; N1-C2-C4-C5 178°; C2-C4-C5-O6 11°; C4-C5-C7-C8 85°; hydrogen bond O3-H···O6 2.04 Å | 0.001
3: H11-N1-C2-O3 60°; N1-C2-O3-H14 -178°; N1-C2-C4-C5 177°; C2-C4-C5-O6 10°; C4-C5-C7-C8 -57°; hydrogen bond O3-H···O6 2.05 Å | 0.003
4: H11-N1-C2-O3 60°; N1-C2-O3-H14 -178°; N1-C2-C4-C5 177°; C2-C4-C5-O6 11°; C4-C5-C7-C8 76°; hydrogen bond O3-H···O6 2.05 Å | 0.003
5: H11-N1-C2-O3 60°; N1-C2-O3-H14 -179°; N1-C2-C4-C5 177°; C2-C4-C5-O6 13°; C4-C5-C7-C8 98°; hydrogen bond O3-H···O6 2.04 Å | 0.047

N[C@@H](O)CC(=O)CCl:

1: H9-N1-C2-O3 60°; N1-C2-O3-H12 64°; N1-C2-C4-C5 -63°; C2-C4-C5-O6 -13°; C4-C5-C7-Cl8 36°; hydrogen bond O3-H···O6 2.16 Å | 0.000
2: H9-N1-C2-O3 60°; N1-C2-O3-H12 -176°; N1-C2-C4-C5 178°; C2-C4-C5-O6 8°; C4-C5-C7-Cl8 65°; hydrogen bond O3-H···O6 2.09 Å | 0.010
3: H9-N1-C2-O3 61°; N1-C2-O3-H12 -176°; N1-C2-C4-C5 178°; C2-C4-C5-O6 7°; C4-C5-C7-Cl8 -178°; hydrogen bond O3-H···O6 2.09 Å | 0.029
4: H9-N1-C2-O3 61°; N1-C2-O3-H12 66°; N1-C2-C4-C5 -61°; C2-C4-C5-O6 -20°; C4-C5-C7-Cl8 171°; hydrogen bond O3-H···O6 2.15 Å | 0.030
5: H9-N1-C2-O3 -85°; N1-C2-O3-H12 -35°; N1-C2-C4-C5 -63°; C2-C4-C5-O6 73°; C4-C5-C7-Cl8 -65°; hydrogen bond N1-H···O6 2.24 Å | 0.035